Conformers, calculated (isolated molecules, atoms numbered as in the SMILES, hydrogens last, ±0.4 kJ/mol)

**O=C(O)CNOc1ccccc1**

conformer	shape	energy above the lowest (kJ/mol)
1	O1-C2-O3-H13 1°; O1-C2-C4-N5 24°; C2-C4-N5-O6 65°; C4-N5-O6-C7 111°; N5-O6-C7-C8 -178°	0.0
2	O1-C2-O3-H13 -2°; O1-C2-C4-N5 143°; C2-C4-N5-O6 -56°; C4-N5-O6-C7 -107°; N5-O6-C7-C8 174°	4.1
3	O1-C2-O3-H13 -1°; O1-C2-C4-N5 -22°; C2-C4-N5-O6 156°; C4-N5-O6-C7 123°; N5-O6-C7-C8 7°	4.9
4	O1-C2-O3-H13 1°; O1-C2-C4-N5 13°; C2-C4-N5-O6 81°; C4-N5-O6-C7 -135°; N5-O6-C7-C8 17°	8.8

**CS[C@@H](O)c1ccncc1NOC(C)C**

conformer	shape	energy above the lowest (kJ/mol)
1	C1-S2-C3-O4 54°; S2-C3-O4-H20 75°; S2-C3-C5-C6 107°; C9-C10-N11-O12 -3°; C10-N11-O12-C13 119°	0.0
2	C1-S2-C3-O4 54°; S2-C3-O4-H20 76°; S2-C3-C5-C6 108°; C9-C10-N11-O12 -5°; C10-N11-O12-C13 108°	0.9
3	C1-S2-C3-O4 54°; S2-C3-O4-H20 75°; S2-C3-C5-C6 107°; C9-C10-N11-O12 -3°; C10-N11-O12-C13 120°	3.6
4	C1-S2-C3-O4 53°; S2-C3-O4-H20 81°; S2-C3-C5-C6 115°; C9-C10-N11-O12 105°; C10-N11-O12-C13 -148°; hydrogen bond O4-H···O12 1.80 Å	6.5
5	C1-S2-C3-O4 62°; S2-C3-O4-H20 60°; S2-C3-C5-C6 -4°; C9-C10-N11-O12 -17°; C10-N11-O12-C13 125°; hydrogen bond N11-H···O4 2.12 Å	6.8

**CC(C)c1[nH]ccc1[C@@H](O)c1cnn[nH]1**

conformer	shape	energy above the lowest (kJ/mol)
1	C1-C2-C4-N5 -60°; C7-C8-C9-O10 113°; C8-C9-O10-H27 -44°; C8-C9-C11-C12 41°	0.0
2	C1-C2-C4-N5 64°; C7-C8-C9-O10 -84°; C8-C9-O10-H27 31°; C8-C9-C11-C12 35°	3.0
3	C1-C2-C4-N5 120°; C7-C8-C9-O10 -69°; C8-C9-O10-H27 -31°; C8-C9-C11-C12 39°	7.0
4	C1-C2-C4-N5 -78°; C7-C8-C9-O10 -15°; C8-C9-O10-H27 174°; C8-C9-C11-C12 138°	7.5